# Computed bonds broken and formed (gas phase, 298.15 K, bond dissociation enthalpies in kJ/mol, ±2 kJ/mol)

CC(=O)OC1CC(C)C(=O)O1 + S -> CC1CC(S)OC1=O + CC(=O)O: ΔH 0.3 kJ/mol
  broken: C-O in CC(=O)OC1CC(C)C(=O)O1 382.7, S-H in S 380.5
  formed: C-S in CC1CC(S)OC1=O 305.6, O-H in CC(=O)O 457.3